Calculated isomers (isolated molecules, 298.15 K, from a machine-learned potential, ±0.2 kcal/mol)

C16H29N3O3S

isomer                                                               relative enthalpy (kcal/mol)
O=S(=O)(N[C@@H]1C[C@@H]2CCC[C@H](NO)[C@@H]2C1)[C@]12CC[C@H]1CCNC2    0.0
O=S(=O)(N[C@@H]1C[C@@H]2CCC[C@@H](NO)[C@H]2C1)[C@@]12CC[C@@H]1CCNC2  5.1
O=S(=O)(N[C@@H]1C[C@@H]2CCC[C@H](NO)[C@@H]2C1)[C@]12CC[C@@H]1CCNC2   13.6
O=S(=O)(N[C@@H]1C[C@@H]2CCC[C@H](NO)[C@@H]2C1)[C@@]12CC[C@H]1CCNC2   16.9

C11H20N2O2

isomer                                relative enthalpy (kcal/mol)
CC[C@@H]1CCC[C@@](C/C=N/O)(C(C)=O)N1  0.0
CC[C@@H]1CCC[C@](C/C=N\O)(C(C)=O)N1   1.1
CC[C@@H]1CCC[C@](C/C=N/O)(C(C)=O)N1   1.2
CC[C@@H]1CCC[C@@](C/C=N\O)(C(C)=O)N1  1.4

C8H14OS

isomer                   relative enthalpy (kcal/mol)
C=C[C@@H](O)S/C=C\C(C)C  0.0
C=C[C@@H](O)S/C=C/C(C)C  0.4

C4H7NO3S

isomer                  relative enthalpy (kcal/mol)
C[S@@](=O)/C(CC=O)=N\O  0.0
C[S@@](=O)/C(CC=O)=N/O  0.2